Electron affinities of radicals, computed (isolated molecules, 298.15 K, machine-learned potential, ±0.4 kcal/mol)

radical,anion,electron affinity (kcal/mol)
O=C[CH]C1CCC1,O=C[CH-]C1CCC1,41.5
Nc1nc([O])ns1,Nc1nc([O-])ns1,60.6
[NH]c1nc(O)ns1,[NH-]c1nc(O)ns1,63.7